Electron affinities of radicals (calculated, isolated molecules, 298.15 K, from a machine-learned potential, ±2 kJ/mol)

radical: anion | electron affinity (kJ/mol)
O=C(O)[C]1C(=O)NC1O: O=C(O)[C-]1C(=O)NC1O | 315
O=C(O)C1C(=O)[N]C1O: O=C(O)C1C(=O)[N-]C1O | 354
[O]C(=O)C1C(=O)NC1O: O=C([O-])C1C(=O)NC1O | 418